Bond dissociation enthalpies, calculated (isolated molecules, 298.15 K, ±0.5 kcal/mol)

C=CC=C(F)C=O

bond	radicals formed	bond dissociation enthalpy (kcal/mol)
C-C	[CH]=C (vinyl radical) + [CH]=C(F)C=O	120.8
C-F	C=CC=[C]C=O + [F] (fluorine atom)	124.6
C-C	C=CC=[C]F + [CH]=O (formyl radical)	99.1
C-H	[CH]=CC=C(F)C=O + [H] (hydrogen atom)	112.0
C-H	C=[C]C=C(F)C=O + [H] (hydrogen atom)	98.7
C-H	C=C[C]=C(F)C=O + [H] (hydrogen atom)	106.3
C-H	C=CC=C(F)[C]=O + [H] (hydrogen atom)	91.1

C=CC=C(N)C(=O)CC(C)=O

bond	radicals formed	bond dissociation enthalpy (kcal/mol)
C-C	[CH]=C (vinyl radical) + [CH]=C(N)C(=O)CC(C)=O	118.4
C-N	C=CC=[C]C(=O)CC(C)=O + [NH2] (amino radical)	106.5
C-C	C=CC=[C]N + CC(=O)C[C]=O	97.2
C-C	C=CC=C(N)[C]=O + [CH2]C(C)=O	79.4
C-C	[CH2]C(=O)C(N)=CC=C + C[C]=O (acetyl radical)	76.7
C-C	C=CC=C(N)C(=O)C[C]=O + [CH3] (methyl radical)	86.2
C-H	[CH]=CC=C(N)C(=O)CC(C)=O + [H] (hydrogen atom)	112.3
C-H	C=[C]C=C(N)C(=O)CC(C)=O + [H] (hydrogen atom)	91.0
C-H	C=C[C]=C(N)C(=O)CC(C)=O + [H] (hydrogen atom)	104.7
N-H	C=CC=C([NH])C(=O)CC(C)=O + [H] (hydrogen atom)	87.5
C-H	C=CC=C(N)C(=O)[CH]C(C)=O + [H] (hydrogen atom)	91.4
C-H	[CH2]C(=O)CC(=O)C(N)=CC=C + [H] (hydrogen atom)	96.1

C=CC=C(N)C(=O)c1ccc(C)cc1

bond	radicals formed	bond dissociation enthalpy (kcal/mol)
C-C	[CH]=C (vinyl radical) + [CH]=C(N)C(=O)c1ccc(C)cc1	118.0
C-N	C=CC=[C]C(=O)c1ccc(C)cc1 + [NH2] (amino radical)	103.3
C-C	C=CC=[C]N + Cc1ccc([C]=O)cc1	94.9
C-C	C=CC=C(N)[C]=O + Cc1cc[c]cc1	99.2
C-C	C=CC=C(N)C(=O)c1cc[c]cc1 + [CH3] (methyl radical)	103.6
C-H	[CH]=CC=C(N)C(=O)c1ccc(C)cc1 + [H] (hydrogen atom)	112.0
C-H	C=[C]C=C(N)C(=O)c1ccc(C)cc1 + [H] (hydrogen atom)	91.6
C-H	C=C[C]=C(N)C(=O)c1ccc(C)cc1 + [H] (hydrogen atom)	104.6
N-H	C=CC=C([NH])C(=O)c1ccc(C)cc1 + [H] (hydrogen atom)	86.6
C-H	C=CC=C(N)C(=O)c1[c]cc(C)cc1 + [H] (hydrogen atom)	111.8
C-H	C=CC=C(N)C(=O)c1c[c]c(C)cc1 + [H] (hydrogen atom)	112.6
C-H	[CH2]c1ccc(C(=O)C(N)=CC=C)cc1 + [H] (hydrogen atom)	88.9

C=CC=C(NC(C)=O)C(=O)P(C)C

bond	radicals formed	bond dissociation enthalpy (kcal/mol)
C-C	[CH]=C (vinyl radical) + [CH]=C(NC(C)=O)C(=O)P(C)C	114.3
C-N	C=CC=[C]C(=O)P(C)C + CC([NH])=O	108.7
C-N	C=CC=C([NH])C(=O)P(C)C + C[C]=O (acetyl radical)	77.4
C-C	C=CC=C(N[C]=O)C(=O)P(C)C + [CH3] (methyl radical)	88.8
C-C	C=CC=[C]NC(C)=O + CP(C)[C]=O	90.6
C-P	C=CC=C([C]=O)NC(C)=O + C[P]C	65.0
C-P	C=CC=C(NC(C)=O)C(=O)[P]C + [CH3] (methyl radical)	75.4
C-H	[CH]=CC=C(NC(C)=O)C(=O)P(C)C + [H] (hydrogen atom)	111.8
C-H	C=[C]C=C(NC(C)=O)C(=O)P(C)C + [H] (hydrogen atom)	94.7
C-H	C=C[C]=C(NC(C)=O)C(=O)P(C)C + [H] (hydrogen atom)	100.9
N-H	C=CC=C([N]C(C)=O)C(=O)P(C)C + [H] (hydrogen atom)	90.6
C-H	[CH2]C(=O)NC(=CC=C)C(=O)P(C)C + [H] (hydrogen atom)	97.8
C-H	[CH2]P(C)C(=O)C(=CC=C)NC(C)=O + [H] (hydrogen atom)	99.2

C=CC=C(O)C(=O)CCl

bond	radicals formed	bond dissociation enthalpy (kcal/mol)
C-C	[CH]=C (vinyl radical) + [CH]=C(O)C(=O)CCl	120.6
C-O	C=CC=[C]C(=O)CCl + [OH] (hydroxyl radical)	113.1
C-C	C=CC=[C]O + O=[C]CCl	100.1
C-C	C=CC=C(O)[C]=O + [CH2]Cl	82.2
C-Cl	[CH2]C(=O)C(O)=CC=C + [Cl] (chlorine atom)	74.0
C-H	[CH]=CC=C(O)C(=O)CCl + [H] (hydrogen atom)	111.9
C-H	C=[C]C=C(O)C(=O)CCl + [H] (hydrogen atom)	94.6
C-H	C=C[C]=C(O)C(=O)CCl + [H] (hydrogen atom)	105.9
O-H	C=CC=C([O])C(=O)CCl + [H] (hydrogen atom)	82.2
C-H	C=CC=C(O)C(=O)[CH]Cl + [H] (hydrogen atom)	89.1

C=CC=C(O)C=O

bond	radicals formed	bond dissociation enthalpy (kcal/mol)
C-C	[CH]=C (vinyl radical) + [CH]=C(O)C=O	121.1
C-O	C=CC=[C]C=O + [OH] (hydroxyl radical)	117.0
C-C	C=CC=[C]O + [CH]=O (formyl radical)	102.3
C-H	[CH]=CC=C(O)C=O + [H] (hydrogen atom)	111.8
C-H	C=[C]C=C(O)C=O + [H] (hydrogen atom)	96.3
C-H	C=C[C]=C(O)C=O + [H] (hydrogen atom)	107.3
O-H	C=CC=C([O])C=O + [H] (hydrogen atom)	84.7
C-H	C=CC=C(O)[C]=O + [H] (hydrogen atom)	94.3

C=CC=C(OC(F)(F)F)C(=O)c1ccco1

bond	radicals formed	bond dissociation enthalpy (kcal/mol)
C-C	[CH]=C (vinyl radical) + [CH]=C(OC(F)(F)F)C(=O)c1ccco1	119.4
C-O	C=CC=[C]C(=O)c1ccco1 + [O]C(F)(F)F	106.2
C-O	C=CC=C([O])C(=O)c1ccco1 + F[C](F)F	69.3
C-F	C=CC=C(O[C](F)F)C(=O)c1ccco1 + [F] (fluorine atom)	127.7
C-C	C=CC=[C]OC(F)(F)F + O=[C]c1ccco1	96.3
C-C	C=CC=C([C]=O)OC(F)(F)F + [c]1ccco1	106.9
C-H	[CH]=CC=C(OC(F)(F)F)C(=O)c1ccco1 + [H] (hydrogen atom)	112.2
C-H	C=[C]C=C(OC(F)(F)F)C(=O)c1ccco1 + [H] (hydrogen atom)	97.9
C-H	C=C[C]=C(OC(F)(F)F)C(=O)c1ccco1 + [H] (hydrogen atom)	107.1
C-H	C=CC=C(OC(F)(F)F)C(=O)c1[c]cco1 + [H] (hydrogen atom)	119.5
C-H	C=CC=C(OC(F)(F)F)C(=O)c1c[c]co1 + [H] (hydrogen atom)	120.3
C-H	C=CC=C(OC(F)(F)F)C(=O)c1cc[c]o1 + [H] (hydrogen atom)	119.7

C=CC=C(OC)C(=O)C#N

bond	radicals formed	bond dissociation enthalpy (kcal/mol)
C-C	[CH]=C (vinyl radical) + [CH]=C(OC)C(=O)C#N	117.3
C-O	C=CC=[C]C(=O)C#N + C[O] (methoxy radical)	100.3
C-O	C=CC=C([O])C(=O)C#N + [CH3] (methyl radical)	56.9
C-C	C=CC=[C]OC + N#C[C]=O	97.8
C-C	C=CC=C([C]=O)OC + [C]#N	105.9
C-H	[CH]=CC=C(OC)C(=O)C#N + [H] (hydrogen atom)	112.1
C-H	C=[C]C=C(OC)C(=O)C#N + [H] (hydrogen atom)	93.4
C-H	C=C[C]=C(OC)C(=O)C#N + [H] (hydrogen atom)	104.8
C-H	[CH2]OC(=CC=C)C(=O)C#N + [H] (hydrogen atom)	99.8